Deprotonation enthalpies of COCC=COC(C)=O, calculated (isolated molecules, 298.15 K, ±0.02 eV):

ion formed	atom	deprotonation enthalpy (eV)
[CH2-]C(=O)OC=CCOC	C	15.588